Computed enthalpies of isomers of C18H33NO2Si (isolated molecules, 298.15 K, ±0.3 kcal/mol):

isomer: relative enthalpy (kcal/mol)
CC(=O)[C@]1(/N=C/C2CCCCC2)CCC[C@H]([Si](C)(C)C)CO1: 0.0
CC(=O)[C@]1(/N=C/C2CCCCC2)CCC[C@@H]([Si](C)(C)C)CO1: 0.0
CC(=O)[C@]1(/N=C\C2CCCCC2)CCC[C@@H]([Si](C)(C)C)CO1: 3.8
CC(=O)[C@]1(/N=C\C2CCCCC2)CCC[C@H]([Si](C)(C)C)CO1: 4.0